Calculated bond dissociation enthalpies (isolated molecules, 298.15 K, from a machine-learned potential, ±0.019 eV):

CSCC=CCCO:

bond: radicals formed | bond dissociation enthalpy (eV)
C-S: methyl radical, [CH3] + OCCC=CC[S] | 3.203
C-S: C[S] + [CH2]C=CCCO | 2.553
C-C: [CH2]SC + [CH]=CCCO | 4.065
C-C: [CH]=CCSC + [CH2]CO | 4.410
C-C: [CH2]C=CCSC + [CH2]O | 3.118
C-O: [CH2]CC=CCSC + hydroxyl radical, [OH] | 4.098
C-H: [CH2]SCC=CCCO + hydrogen atom, [H] | 4.006
C-H: CS[CH]C=CCCO + hydrogen atom, [H] | 3.530
C-H: CSC[C]=CCCO + hydrogen atom, [H] | 4.706
C-H: CSCC=[C]CCO + hydrogen atom, [H] | 4.661
C-H: CSCC=C[CH]CO + hydrogen atom, [H] | 3.796
C-H: CSCC=CC[CH]O + hydrogen atom, [H] | 4.102
O-H: CSCC=CCC[O] + hydrogen atom, [H] | 4.555

CSCC=CCN:

C-S: methyl radical, [CH3] + NCC=CC[S] | 3.243
C-S: C[S] + [CH2]C=CCN | 2.582
C-C: [CH2]SC + [CH]=CCN | 4.099
C-C: [CH]=CCSC + [CH2]N | 4.077
C-N: [CH2]C=CCSC + amino radical, [NH2] | 3.066
C-H: [CH2]SCC=CCN + hydrogen atom, [H] | 4.069
C-H: CS[CH]C=CCN + hydrogen atom, [H] | 3.593
C-H: CSC[C]=CCN + hydrogen atom, [H] | 4.761
C-H: CSCC=[C]CN + hydrogen atom, [H] | 4.732
C-H: CSCC=C[CH]N + hydrogen atom, [H] | 3.346
N-H: CSCC=CC[NH] + hydrogen atom, [H] | 4.360

CSCC=CCO:

C-S: methyl radical, [CH3] + OCC=CC[S] | 3.241
C-S: C[S] + [CH2]C=CCO | 2.573
C-C: [CH2]SC + [CH]=CCO | 4.096
C-C: [CH]=CCSC + [CH2]O | 4.250
C-O: [CH2]C=CCSC + hydroxyl radical, [OH] | 3.424
C-H: [CH2]SCC=CCO + hydrogen atom, [H] | 4.072
C-H: CS[CH]C=CCO + hydrogen atom, [H] | 3.570
C-H: CSC[C]=CCO + hydrogen atom, [H] | 4.711
C-H: CSCC=[C]CO + hydrogen atom, [H] | 4.768
C-H: CSCC=C[CH]O + hydrogen atom, [H] | 3.443
O-H: CSCC=CC[O] + hydrogen atom, [H] | 4.576